Proton affinities, computed (isolated molecules, 298.15 K, from a machine-learned potential, ±0.5 kcal/mol)

**O=[N+]([O-])C=C(S)C1CC1**

| ion formed | atom | proton affinity (kcal/mol) |
| --- | --- | --- |
| O=[N+]([O-])C=C([SH2+])C1CC1 | S | 180.1 |

**COCC1CCOC1=O**

| ion formed | atom | proton affinity (kcal/mol) |
| --- | --- | --- |
| COCC1CCOC1=[OH+] | O | 210.9 |
| COCC1CC[OH+]C1=O | O | 188.0 |

**CC(=O)NCC(C)Br**

| ion formed | atom | proton affinity (kcal/mol) |
| --- | --- | --- |
| CC(=[OH+])NCC(C)Br | O | 213.2 |

**CC(CC#N)C(F)(F)F**

| ion formed | atom | proton affinity (kcal/mol) |
| --- | --- | --- |
| CC(CC#[NH+])C(F)(F)F | N | 186.0 |

**CC(=O)OCC(=N)CN**

| ion formed | atom | proton affinity (kcal/mol) |
| --- | --- | --- |
| CC(=O)OCC(=[NH2+])CN | N | 231.3 |
| CC(=O)OCC(=N)C[NH3+] | N | 226.7 |

**C=Cc1ncco1**

| ion formed | atom | proton affinity (kcal/mol) |
| --- | --- | --- |
| C=Cc1[nH+]cco1 | N | 216.9 |

**CC(CS)CC=O**

| ion formed | atom | proton affinity (kcal/mol) |
| --- | --- | --- |
| CC(CS)CC=[OH+] | O | 200.2 |
| CC(C[SH2+])CC=O | S | 196.4 |

**CC(CCl)N(C)C**

| ion formed | atom | proton affinity (kcal/mol) |
| --- | --- | --- |
| CC(CCl)[NH+](C)C | N | 230.7 |

**NNC1CCNCO1**

| ion formed | atom | proton affinity (kcal/mol) |
| --- | --- | --- |
| NNC1CC[NH2+]CO1 | N | 223.2 |
| [NH3+]NC1CCNCO1 | N | 219.6 |
| N[NH2+]C1CCNCO1 | N | 218.2 |

**NCCC=NCO**

| ion formed | atom | proton affinity (kcal/mol) |
| --- | --- | --- |
| NCCC=[NH+]CO | N | 232.8 |
| [NH3+]CCC=NCO | N | 231.5 |